Geometry (computed, isolated molecules, Å, at the energy minimum)

48
C16H24N4O3S
C -1.80 0.21 -0.30
H 1.53 -1.21 2.65
C -3.31 1.50 1.17
H -3.01 -0.81 2.35
C -2.81 -2.34 0.90
H 4.76 0.15 0.99
H 1.78 -2.23 1.22
H -3.90 0.14 -0.36
N 3.53 -1.29 1.94
H -2.61 1.54 2.00
H 3.74 -0.71 2.73
N 3.34 0.80 -1.04
H -2.68 -0.41 -2.13
N 0.58 -0.24 -0.01
O 1.74 0.34 -2.57
H -4.49 -1.13 1.45
C 1.97 1.13 1.43
H 2.24 3.05 -2.78
H -1.74 -2.38 1.15
O -2.97 -2.59 -0.49
C 4.16 -0.73 0.73
C -1.81 -0.69 -1.54
S -1.63 1.96 -0.86
H 3.97 2.74 -2.56
C 2.08 -1.31 1.72
C 3.03 2.32 -2.91
H -4.32 1.62 1.56
H -3.85 2.81 -0.49
O -0.68 0.01 1.84
H 0.66 -0.09 -1.01
H -0.93 -2.51 -0.77
C -3.41 -1.02 1.36
C -1.86 -2.19 -1.26
H -2.68 3.52 0.63
C -0.61 -0.02 0.62
N 2.22 2.14 1.94
C 1.81 -0.16 0.73
C -3.00 2.60 0.16
C 3.02 -0.34 -0.21
H -3.30 -3.17 1.42
H -0.93 -0.49 -2.17
H 4.82 -1.45 0.25
H 3.95 1.50 -0.68
H -1.94 -2.72 -2.21
C 2.64 1.07 -2.18
H 3.11 2.09 -3.97
H 2.76 -1.16 -0.87
C -3.15 0.17 0.44
SMILES: CC(=O)N[C@H]1CNC[C@]1(C#N)NC(=O)[C@@]12CCOCC[C@H]1CCS2